Computed reaction enthalpies from bond strengths (isolated molecules, 298.15 K, bond dissociation enthalpies in kJ/mol, ±2 kJ/mol):

COC(=O)CCCOC(C)=O + hydrogen, [H][H] -> methane, C + CC(=O)OCCCC(=O)O
Broken: C-O in COC(=O)CCCOC(C)=O 366, H-H in hydrogen, [H][H] 435
Formed: C-H in methane, C 438, O-H in CC(=O)OCCCC(=O)O 457
ΔH = 801 - 895 = -94 kJ/mol

C=COCC(=C)C=O + methane, C -> C=C(C=O)CC + vinyl alcohol, C=CO
Broken: C-O in C=COCC(=C)C=O 223, C-H in methane, C 438
Formed: C-C in C=C(C=O)CC 326, O-H in vinyl alcohol, C=CO 358
ΔH = 661 - 684 = -23 kJ/mol

CCCC(=O)Oc1ccccc1 + chlorine, ClCl -> O=C(CCCCl)Oc1ccccc1 + hydrogen chloride, Cl
Broken: C-H in CCCC(=O)Oc1ccccc1 426, Cl-Cl in chlorine, ClCl 242
Formed: C-Cl in O=C(CCCCl)Oc1ccccc1 360, H-Cl in hydrogen chloride, Cl 431
ΔH = 668 - 791 = -123 kJ/mol